# Calculated conformers of C[C@@H]1C[C@@H](NCc2ncccn2)S1 (gas phase, atoms numbered as in the SMILES, hydrogens last, machine-learned potential, ±0.4 kJ/mol)

conformer: shape, ΔE (kJ/mol)
1: C3-C4-N5-C6 180°; C4-N5-C6-C7 -67°; N5-C6-C7-N8 111°, 0.0
2: C3-C4-N5-C6 172°; C4-N5-C6-C7 -171°; N5-C6-C7-N8 30°, 0.4
3: C3-C4-N5-C6 57°; C4-N5-C6-C7 76°; N5-C6-C7-N8 43°, 3.0
4: C3-C4-N5-C6 174°; C4-N5-C6-C7 81°; N5-C6-C7-N8 92°, 9.4
5: C3-C4-N5-C6 -81°; C4-N5-C6-C7 62°; N5-C6-C7-N8 64°, 11.9